Calculated geometry (gas phase, Å, at the energy minimum)

18
C8H8O2
C -0.695 -0.852 0.424
H 2.116 2.139 1.796
C -1.757 -1.578 -0.351
H 0.411 -0.875 -2.393
O 1.798 0.579 -1.882
H -1.709 -1.549 -1.429
H 2.903 1.946 -0.802
H -2.129 -2.503 0.061
H -2.245 0.582 -0.246
O 0.635 0.996 2.541
C -2.095 -0.298 0.361
H -0.413 -1.271 1.378
C 1.279 0.847 0.269
C 1.347 1.363 1.630
C 0.389 -0.149 -0.284
C 0.760 -0.265 -1.582
H -2.691 -0.350 1.258
C 2.096 1.237 -0.748

Structure: O=Cc1cocc1C1CC1

18
C4H7F3O3S
H 0.756 -1.807 -0.044
O 0.920 -0.134 -1.256
C -1.554 1.827 1.249
H -1.984 1.406 2.157
H -0.699 2.447 1.508
F 0.179 -0.985 -3.170
C -0.228 -0.099 0.808
C 1.249 -0.688 -2.430
C 0.148 -0.970 -0.377
O 0.894 0.518 1.357
O -1.179 0.796 0.339
S -0.975 -1.158 2.105
H -0.753 -1.317 -0.876
H -2.298 2.418 0.727
H 1.392 0.891 0.619
F 1.996 0.171 -3.098
H 0.194 -1.490 2.662
F 1.941 -1.823 -2.281

Structure: CO[C@@](O)(S)COC(F)(F)F